Calculated conformers (isolated molecules, atoms numbered as in the SMILES, hydrogens last, machine-learned potential, ±0.4 kJ/mol)

**CC(=O)SC[SiH3]**

| conformer | shape | energy above the lowest (kJ/mol) |
| --- | --- | --- |
| 1 | C1-C2-S4-C5 176°; C2-S4-C5-Si6 -81° | 0.0 |
| 2 | C1-C2-S4-C5 -180°; C2-S4-C5-Si6 180° | 2.6 |

14
CC(=O)SC[SiH3] conformer 1, 0.0 kJ/mol
C -1.6683 -1.4052 -1.5094
C -0.4326 -0.7465 -0.9581
O 0.6078 -1.3283 -0.7701
S -0.6495 0.9745 -0.5951
C 0.9732 1.3188 0.1173
Si 1.0449 0.7805 1.9155
H -2.4193 -0.6782 -1.8089
H -2.0838 -2.0494 -0.7359
H -1.3863 -2.0259 -2.3560
H 1.7169 0.8049 -0.4900
H 1.1255 2.3935 0.0229
H 2.4313 0.8800 2.4148
H 0.5572 -0.6012 2.0494
H 0.1827 1.6826 2.7035

14
CC(=O)SC[SiH3] conformer 2, 2.6 kJ/mol
C 1.2199 2.6291 -0.3954
C 0.2346 1.5063 -0.5819
O -0.7060 1.5437 -1.3337
S 0.5924 0.0844 0.4293
C -0.7561 -0.9900 -0.0753
Si -0.6579 -2.6327 0.8273
H 1.2294 2.9443 0.6467
H 2.2214 2.2865 -0.6501
H 0.9370 3.4600 -1.0341
H -1.7016 -0.4927 0.1386
H -0.6990 -1.1436 -1.1526
H -0.7482 -2.4136 2.2824
H 0.6167 -3.3037 0.5137
H -1.7826 -3.4781 0.3852

**CC(=O)SC[Si](C)(C)C**

| conformer | shape | energy above the lowest (kJ/mol) |
| --- | --- | --- |
| 1 | C1-C2-S4-C5 179°; C2-S4-C5-Si6 -93°; S4-C5-Si6-C7 -66° | 0.0 |
| 2 | C1-C2-S4-C5 -178°; C2-S4-C5-Si6 92°; S4-C5-Si6-C7 62° | 1.4 |
| 3 | C1-C2-S4-C5 178°; C2-S4-C5-Si6 -179°; S4-C5-Si6-C7 61° | 2.1 |

**CC(=O)SCc1ccc(C#N)cc1**

| conformer | shape | energy above the lowest (kJ/mol) |
| --- | --- | --- |
| 1 | C1-C2-S4-C5 177°; C2-S4-C5-C6 -84°; S4-C5-C6-C7 -78° | 0.0 |
| 2 | C1-C2-S4-C5 179°; C2-S4-C5-C6 88°; S4-C5-C6-C7 82° | 0.3 |
| 3 | C1-C2-S4-C5 179°; C2-S4-C5-C6 91°; S4-C5-C6-C7 -90° | 0.6 |
| 4 | C1-C2-S4-C5 -179°; C2-S4-C5-C6 84°; S4-C5-C6-C7 -103° | 0.9 |

**CC(=O)SCc1ccco1**

| conformer | shape | energy above the lowest (kJ/mol) |
| --- | --- | --- |
| 1 | C1-C2-S4-C5 175°; C2-S4-C5-C6 -82°; S4-C5-C6-C7 95° | 0.0 |
| 2 | C1-C2-S4-C5 179°; C2-S4-C5-C6 83°; S4-C5-C6-C7 -94° | 0.9 |
| 3 | C1-C2-S4-C5 180°; C2-S4-C5-C6 177°; S4-C5-C6-C7 105° | 6.5 |
| 4 | C1-C2-S4-C5 -179°; C2-S4-C5-C6 168°; S4-C5-C6-C7 -12° | 10.1 |

18
CC(=O)SCc1ccco1 conformer 1, 0.0 kJ/mol
C 2.8577 0.1625 -1.7750
C 1.5946 -0.4779 -1.2660
O 0.6250 -0.6806 -1.9553
S 1.6578 -0.8825 0.4609
C -0.0534 -1.4600 0.6662
C -1.0154 -0.3559 0.8593
C -1.8226 0.3303 0.0107
C -2.4810 1.3252 0.8030
C -2.0187 1.1657 2.0661
O -1.1227 0.1439 2.1233
H 3.7132 -0.0723 -1.1464
H 2.7121 1.2424 -1.7766
H 3.0323 -0.1657 -2.7961
H -0.3034 -2.0247 -0.2279
H -0.0423 -2.1225 1.5288
H -1.9144 0.1517 -1.0457
H -3.1982 2.0561 0.4754
H -2.2207 1.6644 2.9954

18
CC(=O)SCc1ccco1 conformer 2, 0.9 kJ/mol
C 2.1642 2.6278 -0.3196
C 0.8578 1.8969 -0.1621
O -0.0102 1.8825 -1.0000
S 0.7012 1.0738 1.4059
C -0.9588 0.3705 1.1736
C -0.9509 -0.9052 0.4290
C -1.1129 -1.2128 -0.8828
C -0.9538 -2.6323 -0.9828
C -0.7056 -3.0717 0.2741
O -0.6995 -2.0330 1.1529
H 2.1419 3.5279 0.2936
H 2.2911 2.9032 -1.3621
H 2.9951 2.0109 0.0159
H -1.3684 0.2355 2.1720
H -1.5408 1.1135 0.6355
H -1.3039 -0.5061 -1.6701
H -1.0181 -3.2380 -1.8688
H -0.5285 -4.0433 0.6956

18
CC(=O)SCc1ccco1 conformer 3, 6.5 kJ/mol
C -3.3156 -1.1351 -1.7159
C -2.2827 -0.1080 -1.3341
O -2.3579 1.0633 -1.6144
S -0.9153 -0.7856 -0.4260
C 0.0309 0.7511 -0.1991
C 1.2316 0.4930 0.6235
C 2.5522 0.3922 0.3272
C 3.2228 0.1224 1.5635
C 2.2554 0.0771 2.5097
O 1.0329 0.3004 1.9576
H -3.6645 -1.6642 -0.8309
H -2.8730 -1.8660 -2.3910
H -4.1454 -0.6351 -2.2057
H 0.3211 1.1237 -1.1772
H -0.6267 1.4794 0.2695
H 2.9899 0.4988 -0.6495
H 4.2769 -0.0162 1.7230
H 2.2673 -0.0911 3.5700

18
CC(=O)SCc1ccco1 conformer 4, 10.1 kJ/mol
C -1.5390 2.8925 -2.0884
C -0.4704 2.2901 -1.2148
O 0.4348 2.9254 -0.7339
S -0.6766 0.5495 -0.9502
C 0.7373 0.2753 0.1351
C 0.6400 -1.0712 0.7563
C -0.3335 -2.0111 0.8485
C 0.2248 -3.0928 1.6069
C 1.4890 -2.7225 1.9126
O 1.7643 -1.4908 1.4003
H -2.1255 3.5811 -1.4825
H -2.1947 2.1373 -2.5145
H -1.0590 3.4607 -2.8817
H 1.6542 0.3603 -0.4459
H 0.7438 1.0676 0.8825
H -1.3226 -1.9442 0.4316
H -0.2534 -4.0159 1.8805
H 2.2866 -3.1913 2.4575

**CC(=O)SCc1cccs1**

| conformer | shape | energy above the lowest (kJ/mol) |
| --- | --- | --- |
| 1 | C1-C2-S4-C5 -175°; C2-S4-C5-C6 84°; S4-C5-C6-C7 -93° | 0.0 |
| 2 | C1-C2-S4-C5 -179°; C2-S4-C5-C6 -85°; S4-C5-C6-C7 94° | 0.6 |
| 3 | C1-C2-S4-C5 -177°; C2-S4-C5-C6 174°; S4-C5-C6-C7 101° | 4.8 |
| 4 | C1-C2-S4-C5 -178°; C2-S4-C5-C6 180°; S4-C5-C6-C7 -105° | 5.0 |

18
CC(=O)SCc1cccs1 conformer 1, 0.0 kJ/mol
C 0.2030 -0.7239 3.3121
C 0.5396 -0.8791 1.8534
O 0.1597 -1.8040 1.1774
S 1.5326 0.4467 1.2198
C 1.5746 -0.0375 -0.5303
C 0.3858 0.4265 -1.2982
C -0.7775 -0.2561 -1.5291
C -1.7217 0.5036 -2.2722
C -1.2589 1.7491 -2.5871
S 0.3230 2.0024 -1.9850
H 0.8219 0.0281 3.7951
H -0.8417 -0.4238 3.3856
H 0.3204 -1.6855 3.8055
H 2.5020 0.3718 -0.9254
H 1.6291 -1.1240 -0.5468
H -0.9409 -1.2589 -1.1646
H -2.6952 0.1416 -2.5636
H -1.7557 2.5230 -3.1464

18
CC(=O)SCc1cccs1 conformer 2, 0.6 kJ/mol
C -2.0310 -1.5959 -2.2871
C -0.8502 -1.3612 -1.3833
O -0.6387 -1.9994 -0.3811
S 0.2285 -0.0764 -1.9626
C 1.4771 -0.1334 -0.6440
C 1.1167 0.6856 0.5465
C 0.4769 0.2761 1.6844
C 0.2697 1.3357 2.6096
C 0.7521 2.5292 2.1546
S 1.4607 2.3702 0.6048
H -2.8750 -1.9228 -1.6862
H -1.7728 -2.3897 -2.9873
H -2.2880 -0.7037 -2.8528
H 1.5819 -1.1789 -0.3620
H 2.4030 0.2061 -1.1040
H 0.1634 -0.7456 1.8357
H -0.2107 1.2177 3.5682
H 0.7362 3.4865 2.6467

18
CC(=O)SCc1cccs1 conformer 3, 4.8 kJ/mol
C -2.1460 0.7419 -3.2396
C -1.1827 1.1417 -2.1528
O -0.7490 2.2607 -2.0231
S -0.7604 -0.1844 -1.0570
C 0.3107 0.7339 0.0892
C 0.6958 -0.1409 1.2320
C 1.8758 -0.8089 1.4096
C 1.9014 -1.5815 2.6029
C 0.7354 -1.4869 3.3062
S -0.3922 -0.4635 2.5249
H -3.1107 1.1983 -3.0228
H -1.7879 1.1329 -4.1886
H -2.2674 -0.3370 -3.2992
H 1.1960 1.0560 -0.4534
H -0.2347 1.6206 0.4037
H 2.6935 -0.7456 0.7070
H 2.7419 -2.1772 2.9223
H 0.4804 -1.9601 4.2387

18
CC(=O)SCc1cccs1 conformer 4, 5.0 kJ/mol
C -2.4084 -3.1466 0.0058
C -2.0668 -1.7187 0.3421
O -2.7570 -1.0112 1.0352
S -0.5294 -1.1742 -0.3501
C -0.4967 0.5035 0.3482
C 0.7385 1.2127 -0.0885
C 1.8579 1.4677 0.6546
C 2.8632 2.1583 -0.0761
C 2.4875 2.4090 -1.3639
S 0.9174 1.8112 -1.6918
H -2.1725 -3.7659 0.8701
H -3.4756 -3.2164 -0.1869
H -1.8443 -3.5072 -0.8506
H -1.4040 1.0111 0.0289
H -0.5191 0.4200 1.4320
H 1.9513 1.1724 1.6891
H 3.8142 2.4580 0.3353
H 3.0438 2.9162 -2.1333

**CC(C)(C)CC(=O)SCC1CC1**

| conformer | shape | energy above the lowest (kJ/mol) |
| --- | --- | --- |
| 1 | C1-C2-C5-C6 55°; C2-C5-C6-O7 72°; C5-C6-S8-C9 176°; C6-S8-C9-C10 -75°; S8-C9-C10-C11 -148° | 0.0 |
| 2 | C1-C2-C5-C6 -66°; C2-C5-C6-O7 69°; C5-C6-S8-C9 -180°; C6-S8-C9-C10 81°; S8-C9-C10-C11 152° | 0.8 |
| 3 | C1-C2-C5-C6 173°; C2-C5-C6-O7 67°; C5-C6-S8-C9 179°; C6-S8-C9-C10 173°; S8-C9-C10-C11 151° | 3.6 |
| 4 | C1-C2-C5-C6 174°; C2-C5-C6-O7 70°; C5-C6-S8-C9 179°; C6-S8-C9-C10 -175°; S8-C9-C10-C11 -81° | 3.6 |
| 5 | C1-C2-C5-C6 -174°; C2-C5-C6-O7 -68°; C5-C6-S8-C9 179°; C6-S8-C9-C10 -149°; S8-C9-C10-C11 -151° | 4.2 |